Conformers, computed (gas phase, atoms numbered as in the SMILES, hydrogens last, ±0.004 eV)

C[S@@](=O)c1cc(-c2ccc(C#N)cc2)no1:

conformer: shape, ΔE (eV)
1: C1-S2-C4-C5 -118°; C5-C6-C7-C8 -5°, 0.000
2: C1-S2-C4-C5 136°; C5-C6-C7-C8 -10°, 0.078

C=CCBCN:

1: C1-C2-C3-B4 80°; C2-C3-B4-C5 82°; C3-B4-C5-N6 2°; B4-C5-N6-H15 60°, 0.000
2: C1-C2-C3-B4 124°; C2-C3-B4-C5 -160°; C3-B4-C5-N6 -1°; B4-C5-N6-H15 175°, 0.029
3: C1-C2-C3-B4 78°; C2-C3-B4-C5 85°; C3-B4-C5-N6 -2°; B4-C5-N6-H15 175°, 0.031
4: C1-C2-C3-B4 113°; C2-C3-B4-C5 1°; C3-B4-C5-N6 -172°; B4-C5-N6-H15 -48°, 0.048
5: C1-C2-C3-B4 -96°; C2-C3-B4-C5 107°; C3-B4-C5-N6 -165°; B4-C5-N6-H15 -165°, 0.054

CC(C)(C)C1CCN(c2ccccc2)CC1:

1: C1-C2-C5-C6 -56°; C7-N8-C9-C10 125°, 0.000
2: C1-C2-C5-C6 72°; C7-N8-C9-C10 22°, 0.192
3: C1-C2-C5-C6 -52°; C7-N8-C9-C10 -1°, 0.195
4: C1-C2-C5-C6 -55°; C7-N8-C9-C10 150°, 0.206

Cc1ccc2c(C(=O)C[C@@H]3CCCCN3)cccc2c1:

1: C5-C6-C7-O8 26°; C6-C7-C9-C10 169°; C7-C9-C10-C11 -70°; C9 on C10 equatorial, 0.000
2: C5-C6-C7-O8 39°; C6-C7-C9-C10 -152°; C7-C9-C10-C11 59°; C9 on C10 equatorial; hydrogen bond N15-H···O8 2.19 Å, 0.008
3: C5-C6-C7-O8 38°; C6-C7-C9-C10 71°; C7-C9-C10-C11 48°; C9 on C10 equatorial, 0.010
4: C5-C6-C7-O8 37°; C6-C7-C9-C10 72°; C7-C9-C10-C11 50°; C9 on C10 equatorial, 0.011
5: C5-C6-C7-O8 133°; C6-C7-C9-C10 -114°; C7-C9-C10-C11 -175°; C9 on C10 equatorial, 0.047